**Computed geometry of O=C(O)[C@H]1CCC[C@H](S)C1, C7H12O2S (isolated molecules, Å, at the energy minimum)**

Rotational constants (GHz): 1.968, 0.753, 0.633

22
O=C(O)[C@H]1CCC[C@H](S)C1
H 0.711 0.113 1.749
H -1.840 0.516 -1.569
C -1.689 -0.988 0.677
C 0.731 -1.172 0.036
H 1.491 2.155 0.621
H 1.371 -1.337 -0.835
S 2.974 -0.257 1.374
C -0.310 1.540 -0.423
H -0.199 0.267 -2.148
O -1.433 -1.157 1.842
H -0.384 2.460 -1.004
H -0.946 1.671 0.457
H -0.982 -1.775 -1.121
C 1.134 1.318 0.022
O -2.957 -0.821 0.241
C 1.270 0.025 0.816
C -0.697 -0.951 -0.462
H 1.778 1.259 -0.862
H 3.522 -0.290 0.152
H 0.785 -2.066 0.656
C -0.811 0.361 -1.248
H -3.518 -0.872 1.025